Computed isomers (isolated molecules, 298.15 K)

**C7H9BrO (±0.19 kcal/mol)**

| isomer | enthalpy above the lowest of these (kcal/mol) |
| --- | --- |
| C=C/C=C\O[C@H](Br)C=C | 0.2 |
| C=C/C=C/O[C@H](Br)C=C | 0.0 |

**C8H17N (±0.4 kcal/mol)**

| isomer | enthalpy above the lowest of these (kcal/mol) |
| --- | --- |
| C=CCC[C@H](C)N(C)C | 4.1 |
| C=C[C@H](C)CCN(C)C | 3.2 |
| C[C@H](CN)CCC1CC1 | 0.0 |

**C9H18BNO2S2 (±0.2 kcal/mol)**

| isomer | enthalpy above the lowest of these (kcal/mol) |
| --- | --- |
| NC[C@H]1CS[C@H]2[C@H](CCS[C@@H]2B(O)O)C1 | 1.5 |
| NC[C@H]1CS[C@H]2[C@H](CCS[C@H]2B(O)O)C1 | 1.3 |
| NC[C@H]1CS[C@H]2[C@@H](CCS[C@H]2B(O)O)C1 | 0.8 |
| NC[C@H]1CS[C@@H]2[C@H](CCS[C@H]2B(O)O)C1 | 0.0 |

**C6H8NO2P (±0.5 kcal/mol)**

| isomer | enthalpy above the lowest of these (kcal/mol) |
| --- | --- |
| CP(C)c1cc(C=O)no1 | 31.4 |
| CP(C)C(=O)CC(=O)C#N | 14.8 |
| NC(=O)C[P@H]c1ccco1 | 0.0 |

**C17H28N4O2Si (±0.3 kcal/mol)**

| isomer | enthalpy above the lowest of these (kcal/mol) |
| --- | --- |
| CN(C)c1cc(NC(=O)N[C@H]2C[C@H]3[C@@H]2C[C@@H]3O)nc([Si](C)(C)C)c1 | 2.3 |
| CN(C)c1cc(NC(=O)N[C@H]2C[C@H]3[C@@H]2C[C@H]3O)nc([Si](C)(C)C)c1 | 0.0 |

**C10H8N2 (±0.5 kcal/mol)**

| isomer | enthalpy above the lowest of these (kcal/mol) |
| --- | --- |
| c1ccc(-c2cccnn2)cc1 | 20.6 |
| c1ccc(-c2cnccn2)cc1 | 2.8 |
| c1ccc(-c2cncnc2)cc1 | 0.0 |

**C7H7NOS (±0.2 kcal/mol)**

| isomer | enthalpy above the lowest of these (kcal/mol) |
| --- | --- |
| C=C[C@H](C#N)S/C=C\C=O | 1.1 |
| C=C[C@H](C#N)S/C=C/C=O | 0.0 |

**C15H16N2O2 (±0.3 kcal/mol)**

| isomer | enthalpy above the lowest of these (kcal/mol) |
| --- | --- |
| CCc1ccc(COc2ccccc2/C=N\O)cn1 | 2.2 |
| CCc1ccc(COc2ccccc2/C=N/O)cn1 | 0.0 |